Geometry (computed, isolated molecules, Å, at the energy minimum):

12
C5H6O
H 2.078 -1.751 0.565
C -1.809 0.658 -0.328
C -0.871 -0.029 0.627
H 2.524 -0.066 1.107
H -2.826 0.590 0.046
H -1.735 0.215 -1.319
H 1.605 0.114 -1.834
C 1.889 -0.687 0.486
C 0.507 -0.210 0.154
H -1.522 1.707 -0.416
O -1.210 -0.411 1.727
C 1.369 -0.130 -0.816
SMILES: CC(=O)C1=CC1

15
C6H6F2O
C 2.213 0.200 1.350
C -0.095 0.189 0.329
H -2.335 0.082 0.334
O 0.751 -1.696 1.407
C -1.449 0.094 -0.292
F -2.652 -0.102 -2.293
C 0.941 -0.548 1.068
H -1.879 -1.714 -1.429
F -0.519 -0.590 -2.340
H 2.886 -0.427 1.924
H 2.680 0.486 0.408
C -1.638 -0.663 -1.575
H 1.992 1.117 1.896
H -0.381 2.298 -0.539
C -0.518 1.274 -0.248
SMILES: CC(=O)C1=C[C@H]1C(F)F